Bond dissociation enthalpy by substituent, calculated (isolated molecules, 298.15 K, ±0.02 eV)

substituent: molecule; product; bond dissociation enthalpy (eV)
- methylsulfonyl: CC(=O)CC(C)CS(C)(=O)=O; C[CH]CC(C)=O + [CH2]S(C)(=O)=O; 4.069
- bromo: CC(=O)CC(C)CBr; C[CH]CC(C)=O + [CH2]Br; 3.901
- chloro: CC(=O)CC(C)CCl; C[CH]CC(C)=O + [CH2]Cl; 3.843
- formyl: CC(=O)CC(C)CC=O; C[CH]CC(C)=O + [CH2]C=O; 3.540
- amino: CC(=O)CC(C)CN; C[CH]CC(C)=O + [CH2]N; 3.579
- cyano: CC(=O)CC(C)CC#N; C[CH]CC(C)=O + [CH2]C#N; 3.639
- tert-butyl: CC(=O)CC(C)CC(C)(C)C; C[CH]CC(C)=O + [CH2]C(C)(C)C; 3.724
- carbamoyl: CC(=O)CC(C)CC(N)=O; C[CH]CC(C)=O + [CH2]C(N)=O; 3.770

- allyl: C=CCC(O)(C#N)CC; C=CCC([O])(C#N)CC + [H]; 4.729
- acetamido: CCC(O)(C#N)NC(C)=O; CCC([O])(C#N)NC(C)=O + [H]; 4.929
- 2-oxopropyl: CCC(O)(C#N)CC(C)=O; CCC([O])(C#N)CC(C)=O + [H]; 4.842
- H: CCC(O)C#N; CCC([O])C#N + [H]; 4.673
- carbamoyl: CCC(O)(C#N)C(N)=O; CCC([O])(C#N)C(N)=O + [H]; 4.703
- mercapto: CCC(O)(S)C#N; CCC([O])(S)C#N + [H]; 4.511

- difluoromethyl: N#CC(N)(CCF)C(F)F; N#C[C](CCF)C(F)F + [NH2]; 3.515
- isopropyl: CC(C)C(N)(C#N)CCF; CC(C)[C](C#N)CCF + [NH2]; 3.305
- formyl: N#CC(N)(C=O)CCF; N#C[C](C=O)CCF + [NH2]; 3.118
- hydroxymethyl: N#CC(N)(CO)CCF; N#C[C](CO)CCF + [NH2]; 3.514
- H: N#CC(N)CCF; N#C[CH]CCF + [NH2]; 3.409
- methoxy: COC(N)(C#N)CCF; CO[C](C#N)CCF + [NH2]; 3.344